## Computed conformers of Cc1ccc(CC(=O)/C=C(/O)Cl)cc1 (isolated molecules, atoms numbered as in the SMILES, hydrogens last, ±0.1 kcal/mol)

conformer: shape, energy above the lowest (kcal/mol)
- 1: C4-C5-C6-C7 -113°; C5-C6-C7-O8 -117°; C6-C7-C9-C10 179°; C9-C10-O11-H23 -180°, 0.00
- 2: C4-C5-C6-C7 -64°; C5-C6-C7-O8 114°; C6-C7-C9-C10 -178°; C9-C10-O11-H23 -180°, 0.01
- 3: C4-C5-C6-C7 -114°; C5-C6-C7-O8 -120°; C6-C7-C9-C10 178°; C9-C10-O11-H23 180°, 0.03
- 4: C4-C5-C6-C7 114°; C5-C6-C7-O8 124°; C6-C7-C9-C10 -178°; C9-C10-O11-H23 180°, 0.05